Computed positions (Å), relaxed molecules. Atoms in the order of the SMILES, hydrogens last

O[C@@H](Cl)Cc1ccncc1

Positions:
O1 0.555 1.628 1.909
C2 -0.216 0.525 2.202
Cl3 -1.980 0.898 1.996
C4 0.140 -0.713 1.381
C5 0.092 -0.467 -0.100
C6 1.197 0.044 -0.777
C7 1.101 0.299 -2.141
N8 0.000 0.077 -2.860
C9 -1.053 -0.421 -2.206
C10 -1.059 -0.704 -0.846
H11 0.510 1.790 0.960
H12 -0.099 0.328 3.261
H13 -0.532 -1.520 1.662
H14 1.154 -0.992 1.673
H15 2.127 0.230 -0.254
H16 1.952 0.696 -2.680
H17 -1.938 -0.602 -2.802
H18 -1.949 -1.098 -0.376

C2 [C@@H]: H12, Cl3, C4 clockwise seen from O1

COCCC(=O)/C=C(\O)CF

Positions:
C1 0.388 -3.504 -0.072
O2 0.134 -2.199 -0.537
C3 1.305 -1.585 -1.029
C4 0.947 -0.161 -1.392
C5 0.619 0.640 -0.153
O6 1.418 0.632 0.795
C7 -0.602 1.408 -0.112
C8 -0.895 2.140 0.992
O9 -0.119 2.202 2.063
C10 -2.125 2.973 1.151
F11 -2.912 2.914 0.026
H12 0.782 -4.137 -0.873
H13 -0.557 -3.913 0.274
H14 1.103 -3.496 0.754
H15 1.675 -2.126 -1.908
H16 2.087 -1.587 -0.264
H17 1.805 0.316 -1.871
H18 0.112 -0.153 -2.090
H19 -1.290 1.397 -0.939
H20 0.662 1.618 1.854
H21 -2.701 2.614 2.003
H22 -1.839 4.009 1.328

C7=C8 Z: C5 and O9 on the same side

C=C[C@@H](S/C=C/c1ccc(Cl)cc1)C1CCC1

Positions:
C1 -1.188 -2.155 2.011
C2 -0.691 -2.803 0.957
C3 0.613 -2.499 0.287
S4 0.309 -1.945 -1.435
C5 -0.559 -0.465 -1.124
C6 -0.493 0.598 -1.939
C7 -1.274 1.827 -1.790
C8 -2.325 1.961 -0.873
C9 -3.015 3.155 -0.743
C10 -2.667 4.236 -1.547
Cl11 -3.534 5.727 -1.390
C12 -1.643 4.132 -2.475
C13 -0.956 2.929 -2.590
C14 1.518 -1.538 1.021
C15 2.944 -1.322 0.471
C16 3.451 -1.277 1.930
C17 2.154 -1.995 2.358
H18 -2.149 -2.428 2.424
H19 -0.652 -1.351 2.495
H20 -1.268 -3.602 0.503
H21 1.152 -3.438 0.127
H22 -1.205 -0.480 -0.253
H23 0.196 0.571 -2.777
H24 -2.617 1.121 -0.259
H25 -3.824 3.253 -0.035
H26 -1.389 4.978 -3.097
H27 -0.154 2.845 -3.311
H28 1.022 -0.573 1.147
H29 3.115 -0.458 -0.165
H30 3.295 -2.217 -0.044
H31 4.397 -1.763 2.154
H32 3.478 -0.255 2.306
H33 1.675 -1.689 3.284
H34 2.282 -3.079 2.368

C3 [C@@H]: H21, S4, C14 clockwise seen from C2
C5=C6 E: S4 and C7 on opposite sides

COC(=O)/C=C/CC#N

Positions:
C1 -0.658 2.761 -1.752
O2 0.080 1.826 -0.956
C3 -0.602 0.721 -0.628
O4 -1.742 0.512 -0.964
C5 0.232 -0.188 0.191
C6 -0.280 -1.341 0.615
C7 0.444 -2.357 1.447
C8 1.811 -1.967 1.782
N9 2.889 -1.638 2.038
H10 -1.545 3.091 -1.218
H11 0.017 3.590 -1.928
H12 -0.958 2.300 -2.689
H13 1.242 0.122 0.419
H14 -1.301 -1.583 0.345
H15 -0.104 -2.534 2.375
H16 0.475 -3.312 0.920

C5=C6 E: C3 and C7 on opposite sides

O=C(CCF)SCC1CC1

Positions:
O1 1.049 -1.189 -0.498
C2 0.118 -1.344 0.256
C3 0.089 -2.438 1.305
C4 0.632 -3.736 0.762
F5 -0.251 -4.239 -0.183
S6 -1.310 -0.310 0.273
C7 -0.825 0.874 -1.008
C8 0.167 1.890 -0.526
C9 -0.321 3.068 0.261
C10 0.156 3.256 -1.154
H11 0.725 -2.105 2.129
H12 -0.918 -2.577 1.695
H13 1.591 -3.580 0.273
H14 0.728 -4.479 1.552
H15 -1.753 1.356 -1.315
H16 -0.436 0.295 -1.843
H17 1.133 1.485 -0.260
H18 0.301 3.439 1.060
H19 -1.384 3.135 0.444
H20 -0.590 3.450 -1.912
H21 1.102 3.748 -1.313

O=C(CCF)OC(=O)CCc1ccccc1

Positions:
O1 -1.976 -0.878 -1.185
C2 -1.052 -1.388 -0.625
C3 0.097 -2.090 -1.283
C4 -0.026 -2.039 -2.787
F5 1.070 -2.684 -3.340
O6 -0.845 -1.350 0.733
C7 -1.808 -0.793 1.574
O8 -2.977 -0.966 1.432
C9 -1.142 0.008 2.655
C10 -0.802 1.430 2.165
C11 0.174 1.453 1.018
C12 -0.256 1.724 -0.278
C13 0.636 1.688 -1.346
C14 1.973 1.381 -1.128
C15 2.416 1.119 0.167
C16 1.521 1.156 1.228
H17 1.019 -1.608 -0.957
H18 0.130 -3.122 -0.931
H19 -0.031 -1.011 -3.145
H20 -0.926 -2.541 -3.134
H21 -1.829 0.064 3.496
H22 -0.230 -0.502 2.962
H23 -0.387 1.976 3.013
H24 -1.724 1.933 1.876
H25 -1.300 1.946 -0.459
H26 0.282 1.898 -2.347
H27 2.667 1.352 -1.956
H28 3.457 0.889 0.347
H29 1.872 0.950 2.232